Conformers, calculated (gas phase, atoms numbered as in the SMILES, hydrogens last, ±0.4 kJ/mol)

Cn1cccc1N(C(C)(C)C)S(=O)(=O)c1nnns1:

| conformer | shape | energy above the lowest (kJ/mol) |
| --- | --- | --- |
| 1 | C5-C6-N7-C8 77°; C6-N7-C8-C9 19°; C6-N7-S12-O13 175°; N7-S12-C15-N16 62° | 0.00 |
| 2 | C5-C6-N7-C8 -74°; C6-N7-C8-C9 -57°; C6-N7-S12-O13 32°; N7-S12-C15-N16 -70° | 6.00 |

COCC(=O)OC(=O)COc1ccccc1:

| conformer | shape | energy above the lowest (kJ/mol) |
| --- | --- | --- |
| 1 | C1-O2-C3-C4 161°; O2-C3-C4-O5 146°; C3-C4-O6-C7 -40°; C4-O6-C7-O8 -18°; O6-C7-C9-O10 -177° | 0.00 |
| 2 | C1-O2-C3-C4 84°; O2-C3-C4-O5 169°; C3-C4-O6-C7 -165°; C4-O6-C7-O8 -133°; O6-C7-C9-O10 20° | 2.38 |
| 3 | C1-O2-C3-C4 73°; O2-C3-C4-O5 6°; C3-C4-O6-C7 -175°; C4-O6-C7-O8 49°; O6-C7-C9-O10 15° | 5.35 |
| 4 | C1-O2-C3-C4 153°; O2-C3-C4-O5 149°; C3-C4-O6-C7 -38°; C4-O6-C7-O8 -31°; O6-C7-C9-O10 173° | 6.02 |
| 5 | C1-O2-C3-C4 75°; O2-C3-C4-O5 -164°; C3-C4-O6-C7 164°; C4-O6-C7-O8 -42°; O6-C7-C9-O10 -16° | 7.60 |

O=C(Oc1ccccc1)c1c(F)cnc2nnsc12:

| conformer | shape | energy above the lowest (kJ/mol) |
| --- | --- | --- |
| 1 | O1-C2-O3-C4 -1°; C2-O3-C4-C5 -62°; O1-C2-C10-C11 -180° | 0.00 |
| 2 | O1-C2-O3-C4 0°; C2-O3-C4-C5 -72°; O1-C2-C10-C11 178° | 0.15 |
| 3 | O1-C2-O3-C4 0°; C2-O3-C4-C5 -77°; O1-C2-C10-C11 -4° | 5.69 |
| 4 | O1-C2-O3-C4 150°; C2-O3-C4-C5 135°; O1-C2-C10-C11 134° | 23.61 |

C=Cc1ccnc(S(C)(=O)=O)c1:

| conformer | shape | energy above the lowest (kJ/mol) |
| --- | --- | --- |
| 1 | C1-C2-C3-C4 178°; N6-C7-S8-C9 49° | 0.00 |
| 2 | C1-C2-C3-C4 11°; N6-C7-S8-C9 -46° | 1.03 |

CN(CC1CC1)C(=O)Cc1ccco1:

| conformer | shape | energy above the lowest (kJ/mol) |
| --- | --- | --- |
| 1 | C1-N2-C3-C4 71°; N2-C3-C4-C5 -159°; C1-N2-C7-O8 4°; N2-C7-C9-C10 75°; C7-C9-C10-C11 59° | 0.00 |
| 2 | C1-N2-C3-C4 -72°; N2-C3-C4-C5 -78°; C1-N2-C7-O8 172°; N2-C7-C9-C10 74°; C7-C9-C10-C11 15° | 1.26 |
| 3 | C1-N2-C3-C4 -70°; N2-C3-C4-C5 -149°; C1-N2-C7-O8 171°; N2-C7-C9-C10 69°; C7-C9-C10-C11 38° | 1.29 |
| 4 | C1-N2-C3-C4 -77°; N2-C3-C4-C5 86°; C1-N2-C7-O8 167°; N2-C7-C9-C10 72°; C7-C9-C10-C11 43° | 3.09 |
| 5 | C1-N2-C3-C4 82°; N2-C3-C4-C5 149°; C1-N2-C7-O8 -179°; N2-C7-C9-C10 76°; C7-C9-C10-C11 73° | 5.85 |

CS(=O)(=O)c1cccc(CN)c1:

| conformer | shape | energy above the lowest (kJ/mol) |
| --- | --- | --- |
| 1 | C1-S2-C5-C6 92°; C8-C9-C10-N11 42°; C9-C10-N11-H21 68° | 0.00 |
| 2 | C1-S2-C5-C6 94°; C8-C9-C10-N11 165°; C9-C10-N11-H21 -69° | 1.20 |
| 3 | C1-S2-C5-C6 90°; C8-C9-C10-N11 91°; C9-C10-N11-H21 60° | 1.69 |
| 4 | C1-S2-C5-C6 89°; C8-C9-C10-N11 -88°; C9-C10-N11-H21 58° | 2.72 |